Conformers (computed, gas phase, atoms numbered as in the SMILES, hydrogens last, ±0.4 kJ/mol)

**CO/N=C/c1cc2ccc(F)c(C(C)(C)C)c2c(C(N)=O)c1N**

conformer: shape | ΔE (kJ/mol)
- 1: C1-O2-N3-C4 -179°; N3-C4-C5-C6 -176°; C10-C12-C13-C14 68°; C17-C18-C19-N20 25°; C18-C19-N20-H40 173°; hydrogen bond N23-H···O21 1.85 Å; hydrogen bond N23-H···N3 1.96 Å | 0.0
- 2: C1-O2-N3-C4 -178°; N3-C4-C5-C6 28°; C10-C12-C13-C14 52°; C17-C18-C19-N20 -24°; C18-C19-N20-H40 -173°; hydrogen bond N23-H···O21 1.84 Å | 15.8
- 3: C1-O2-N3-C4 179°; N3-C4-C5-C6 172°; C10-C12-C13-C14 50°; C17-C18-C19-N20 153°; C18-C19-N20-H40 -171°; hydrogen bond N23-H···N3 1.93 Å | 24.4

**CO/N=C\c1cc2ccc(F)c(C(C)(C)C)c2c(C(N)=O)c1N**

- 1: C1-O2-N3-C4 174°; N3-C4-C5-C6 35°; C10-C12-C13-C14 53°; C17-C18-C19-N20 -24°; C18-C19-N20-H40 -173°; hydrogen bond N23-H···O21 1.84 Å | 0.0
- 2: C1-O2-N3-C4 -175°; N3-C4-C5-C6 122°; C10-C12-C13-C14 52°; C17-C18-C19-N20 -26°; C18-C19-N20-H40 -173°; hydrogen bond N23-H···O2 2.01 Å; hydrogen bond N23-H···O21 1.85 Å | 2.0
- 3: C1-O2-N3-C4 -176°; N3-C4-C5-C6 138°; C10-C12-C13-C14 -52°; C17-C18-C19-N20 28°; C18-C19-N20-H40 0°; hydrogen bond N23-H···O2 2.03 Å; hydrogen bond N23-H···O21 1.88 Å | 2.5
- 4: C1-O2-N3-C4 174°; N3-C4-C5-C6 41°; C10-C12-C13-C14 68°; C17-C18-C19-N20 29°; C18-C19-N20-H40 1°; hydrogen bond N23-H···O21 1.88 Å | 5.9

**CO/N=C/c1ccc(OC)c(N)c1**

- 1: C1-O2-N3-C4 179°; N3-C4-C5-C6 179°; C7-C8-O9-C10 -1°; C8-C11-N12-H23 155° | 0.0
- 2: C1-O2-N3-C4 -178°; N3-C4-C5-C6 2°; C7-C8-O9-C10 -1°; C8-C11-N12-H23 154° | 2.8
- 3: C1-O2-N3-C4 179°; N3-C4-C5-C6 179°; C7-C8-O9-C10 92°; C8-C11-N12-H23 -157° | 9.5

**CO/N=C\c1ccco1**

- 1: C1-O2-N3-C4 180°; N3-C4-C5-C6 1° | 0.0
- 2: C1-O2-N3-C4 -180°; N3-C4-C5-C6 180° | 14.0